## Computed conformers (isolated molecules, atoms numbered as in the SMILES, hydrogens last, from a machine-learned potential, ±0.1 kcal/mol)

### C=C(CO/C=C\C(F)(F)F)C(C)C

conformer: shape, energy above the lowest (kcal/mol)
- 1: C1-C2-C3-O4 -132°; C2-C3-O4-C5 70°; C3-O4-C5-C6 -164°; C5-C6-C7-F8 58°; C1-C2-C11-C12 2°, 0.00
- 2: C1-C2-C3-O4 13°; C2-C3-O4-C5 75°; C3-O4-C5-C6 -169°; C5-C6-C7-F8 177°; C1-C2-C11-C12 -5°, 1.00
- 3: C1-C2-C3-O4 123°; C2-C3-O4-C5 -71°; C3-O4-C5-C6 172°; C5-C6-C7-F8 -125°; C1-C2-C11-C12 133°, 1.08

### C=C(CO/C=C/C(F)(F)F)C(F)(F)F

- 1: C1-C2-C3-O4 0°; C2-C3-O4-C5 180°; C3-O4-C5-C6 0°; C5-C6-C7-F8 0°; C1-C2-C11-F12 0°, 0.00
- 2: C1-C2-C3-O4 10°; C2-C3-O4-C5 80°; C3-O4-C5-C6 -4°; C5-C6-C7-F8 122°; C1-C2-C11-F12 127°, 0.29
- 3: C1-C2-C3-O4 113°; C2-C3-O4-C5 178°; C3-O4-C5-C6 2°; C5-C6-C7-F8 0°; C1-C2-C11-F12 -114°, 1.15
- 4: C1-C2-C3-O4 -133°; C2-C3-O4-C5 75°; C3-O4-C5-C6 1°; C5-C6-C7-F8 -119°; C1-C2-C11-F12 -131°, 1.52
- 5: C1-C2-C3-O4 -1°; C2-C3-O4-C5 -179°; C3-O4-C5-C6 176°; C5-C6-C7-F8 119°; C1-C2-C11-F12 -121°, 1.98

### C=C(CO/C=C/C(F)(F)F)CC(C)=O

- 1: C1-C2-C3-O4 -6°; C2-C3-O4-C5 -82°; C3-O4-C5-C6 4°; C5-C6-C7-F8 -2°; C1-C2-C11-C12 108°, 0.00
- 2: C1-C2-C3-O4 11°; C2-C3-O4-C5 82°; C3-O4-C5-C6 1°; C5-C6-C7-F8 121°; C1-C2-C11-C12 -99°, 0.57
- 3: C1-C2-C3-O4 -1°; C2-C3-O4-C5 -178°; C3-O4-C5-C6 0°; C5-C6-C7-F8 121°; C1-C2-C11-C12 107°, 0.84
- 4: C1-C2-C3-O4 -128°; C2-C3-O4-C5 69°; C3-O4-C5-C6 -173°; C5-C6-C7-F8 -2°; C1-C2-C11-C12 -116°, 1.18

### C=C(CO/C=C\C(F)(F)F)NC(C)=O

- 1: C1-C2-C3-O4 138°; C2-C3-O4-C5 -69°; C3-O4-C5-C6 156°; C5-C6-C7-F8 67°; C1-C2-N11-C12 2°, 0.00
- 2: C1-C2-C3-O4 137°; C2-C3-O4-C5 -68°; C3-O4-C5-C6 156°; C5-C6-C7-F8 -174°; C1-C2-N11-C12 -1°, 0.01
- 3: C1-C2-C3-O4 138°; C2-C3-O4-C5 166°; C3-O4-C5-C6 -154°; C5-C6-C7-F8 -70°; C1-C2-N11-C12 3°, 1.78

### C=C(CO/C=C/C(F)(F)F)P(C)C

- 1: C1-C2-C3-O4 11°; C2-C3-O4-C5 80°; C3-O4-C5-C6 -4°; C5-C6-C7-F8 122°; C1-C2-P11-C12 143°, 0.00
- 2: C1-C2-C3-O4 -132°; C2-C3-O4-C5 76°; C3-O4-C5-C6 -2°; C5-C6-C7-F8 121°; C1-C2-P11-C12 112°, 0.07
- 3: C1-C2-C3-O4 102°; C2-C3-O4-C5 176°; C3-O4-C5-C6 1°; C5-C6-C7-F8 1°; C1-C2-P11-C12 112°, 0.34
- 4: C1-C2-C3-O4 8°; C2-C3-O4-C5 77°; C3-O4-C5-C6 -173°; C5-C6-C7-F8 1°; C1-C2-P11-C12 144°, 1.13

### C=C(CO/C=C\C(F)(F)F)P(C)C

- 1: C1-C2-C3-O4 121°; C2-C3-O4-C5 -71°; C3-O4-C5-C6 -179°; C5-C6-C7-F8 -57°; C1-C2-P11-C12 -103°, 0.00
- 2: C1-C2-C3-O4 122°; C2-C3-O4-C5 -72°; C3-O4-C5-C6 175°; C5-C6-C7-F8 -25°; C1-C2-P11-C12 -104°, 0.31
- 3: C1-C2-C3-O4 124°; C2-C3-O4-C5 179°; C3-O4-C5-C6 -170°; C5-C6-C7-F8 177°; C1-C2-P11-C12 156°, 0.87